Calculated geometry (isolated molecules, Å, at the energy minimum)

15
C5H5F3OS
F -0.8156 0.0663 2.2366
S 1.5436 -2.2320 -2.2077
H -0.1013 2.3291 -0.0057
C -0.4906 1.3565 0.2819
C 0.1361 -2.1052 -1.2244
H -0.3985 -3.0441 -1.1555
H 1.9111 -0.9464 -2.0652
F 1.0302 1.1625 2.0707
C -0.3614 -1.0382 -0.5595
O 1.2360 0.6124 -1.1563
H -1.2651 -1.1846 0.0141
F -0.8163 2.2099 2.4388
C -0.2678 1.1943 1.7644
H -1.5657 1.3236 0.1112
C 0.2253 0.2959 -0.5435
SMILES: O=C(/C=C\S)CC(F)(F)F

16
C5H7NO3
H 2.2632 -1.7191 -0.9475
C -0.5396 1.6965 1.3929
C 1.8327 -0.9344 -1.5662
O 0.3343 1.2926 2.1168
O -1.6993 -1.5022 1.3923
N -0.0461 -0.9908 -0.0371
H -2.4918 0.8553 1.3448
C -1.5753 0.7975 0.7562
C -1.1435 -0.6422 0.7516
H 2.6006 -0.2258 -1.8559
C 0.7348 -0.1901 -0.8537
H -0.6552 2.7707 1.1812
O 0.5361 0.9948 -1.0086
H 0.2032 -1.9632 0.0511
H 1.4204 -1.3918 -2.4652
H -1.7746 1.1522 -0.2529
SMILES: CC(=O)NC(=O)CC=O

27
C9H17Cl
C 0.9692 1.3288 -2.9019
H 1.0722 -0.9216 -3.1832
C -0.1689 0.2955 3.1318
C 0.0638 -0.3172 1.7568
H -0.5461 -0.2021 -3.2988
H -0.8556 -1.6325 -0.6112
C 0.2858 0.0653 -1.2976
C -0.9212 -0.5430 -0.6127
H 1.2118 -0.2460 -0.8098
H -1.8169 -0.2823 -1.1809
H -0.7061 1.9763 -1.6514
H 0.9154 0.2024 1.3050
C 0.3095 1.5950 -1.5315
Cl -2.6343 -0.7449 1.4622
H 0.7269 0.1972 3.7441
H 0.6968 -2.2237 0.9080
H -1.2891 1.0344 0.7958
H -0.4141 1.3554 3.0564
H -0.4435 -2.3593 2.2492
H 2.0551 1.3516 -2.8266
C -1.1032 -0.0396 0.8111
C 0.4327 -0.1175 -2.8256
H 1.2402 -1.9338 2.5573
H -0.9886 -0.2051 3.6449
C 0.4082 -1.7967 1.8677
H 0.6590 1.9436 -3.7431
H 0.8412 2.2196 -0.8159
SMILES: CC(C)[C@H](Cl)CC1CCC1